Conformers of C#Cc1nc(O)cc(Cc2ccccc2)n1, calculated (isolated molecules, atoms numbered as in the SMILES, hydrogens last, from a machine-learned potential, ±0.1 kcal/mol):

conformer: shape | ΔE (kcal/mol)
1: N4-C5-O6-H18 0°; C7-C8-C9-C10 0°; C8-C9-C10-C11 89° | 0.00
2: N4-C5-O6-H18 0°; C7-C8-C9-C10 -95°; C8-C9-C10-C11 -73° | 0.31
3: N4-C5-O6-H18 0°; C7-C8-C9-C10 -98°; C8-C9-C10-C11 -74° | 0.32
4: N4-C5-O6-H18 0°; C7-C8-C9-C10 92°; C8-C9-C10-C11 66° | 0.32